Conformers (computed, isolated molecules, atoms numbered as in the SMILES, hydrogens last, machine-learned potential, ±0.1 kcal/mol):

**O=C1[C@H](CCl)CC[C@@H]1[N+](=O)[O-]**

| conformer | shape | relative energy (kcal/mol) |
| --- | --- | --- |
| 1 | C2-C3-C4-Cl5 175°; C7-C8-N9-O10 -81° | 0.00 |
| 2 | C2-C3-C4-Cl5 179°; C7-C8-N9-O10 128° | 0.70 |
| 3 | C2-C3-C4-Cl5 -65°; C7-C8-N9-O10 -28° | 1.16 |
| 4 | C2-C3-C4-Cl5 78°; C7-C8-N9-O10 -68° | 2.71 |
| 5 | C2-C3-C4-Cl5 69°; C7-C8-N9-O10 -54° | 3.11 |

**CN(C)COC(=O)c1ncnn1CNO**

| conformer | shape | relative energy (kcal/mol) |
| --- | --- | --- |
| 1 | C1-N2-C4-O5 -65°; N2-C4-O5-C6 -176°; C4-O5-C6-O7 -2°; O5-C6-C8-N9 -4°; N11-N12-C13-N14 -112°; hydrogen bond N14-H···O7 2.17 Å | 0.00 |
| 2 | C1-N2-C4-O5 -65°; N2-C4-O5-C6 -178°; C4-O5-C6-O7 0°; O5-C6-C8-N9 7°; N11-N12-C13-N14 111°; hydrogen bond N14-H···O7 2.18 Å | 0.00 |
| 3 | C1-N2-C4-O5 -73°; N2-C4-O5-C6 -85°; C4-O5-C6-O7 -7°; O5-C6-C8-N9 1°; N11-N12-C13-N14 112°; hydrogen bond N14-H···O7 2.18 Å | 2.96 |
| 4 | C1-N2-C4-O5 71°; N2-C4-O5-C6 82°; C4-O5-C6-O7 9°; O5-C6-C8-N9 15°; N11-N12-C13-N14 -72° | 3.04 |
| 5 | C1-N2-C4-O5 -65°; N2-C4-O5-C6 171°; C4-O5-C6-O7 2°; O5-C6-C8-N9 24°; N11-N12-C13-N14 -76° | 3.08 |

**C[Si](C)(CO)c1cccc2cc(C=O)c([C@H](Cl)c3ncon3)nc12**

| conformer | shape | relative energy (kcal/mol) |
| --- | --- | --- |
| 1 | C1-Si2-C4-O5 61°; Si2-C4-O5-H33 173°; C1-Si2-C6-C7 4°; C11-C12-C13-O14 179°; C12-C15-C16-Cl17 -88° | 0.00 |
| 2 | C1-Si2-C4-O5 -179°; Si2-C4-O5-H33 172°; C1-Si2-C6-C7 -122°; C11-C12-C13-O14 177°; C12-C15-C16-Cl17 -163° | 0.71 |
| 3 | C1-Si2-C4-O5 176°; Si2-C4-O5-H33 176°; C1-Si2-C6-C7 -122°; C11-C12-C13-O14 179°; C12-C15-C16-Cl17 -164° | 0.86 |
| 4 | C1-Si2-C4-O5 -55°; Si2-C4-O5-H33 -172°; C1-Si2-C6-C7 1°; C11-C12-C13-O14 179°; C12-C15-C16-Cl17 -166° | 0.90 |
| 5 | C1-Si2-C4-O5 -61°; Si2-C4-O5-H33 -180°; C1-Si2-C6-C7 -113°; C11-C12-C13-O14 177°; C12-C15-C16-Cl17 -84° | 1.08 |

**C[C@H](CCC(F)(F)F)CC(=O)O**

| conformer | shape | relative energy (kcal/mol) |
| --- | --- | --- |
| 1 | C1-C2-C3-C4 61°; C2-C3-C4-C5 174°; C3-C4-C5-F6 180°; C1-C2-C9-C10 -69°; C2-C9-C10-O11 -16° | 0.00 |
| 2 | C1-C2-C3-C4 169°; C2-C3-C4-C5 -175°; C3-C4-C5-F6 180°; C1-C2-C9-C10 -68°; C2-C9-C10-O11 -23° | 0.30 |
| 3 | C1-C2-C3-C4 -177°; C2-C3-C4-C5 -63°; C3-C4-C5-F6 -171°; C1-C2-C9-C10 65°; C2-C9-C10-O11 77° | 0.62 |
| 4 | C1-C2-C3-C4 61°; C2-C3-C4-C5 173°; C3-C4-C5-F6 -61°; C1-C2-C9-C10 -60°; C2-C9-C10-O11 115° | 0.66 |
| 5 | C1-C2-C3-C4 -63°; C2-C3-C4-C5 178°; C3-C4-C5-F6 60°; C1-C2-C9-C10 -171°; C2-C9-C10-O11 26° | 0.81 |

**OB(O)[C@]1(Cl)CCCNCC1**

| conformer | shape | relative energy (kcal/mol) |
| --- | --- | --- |
| 1 | H12-O1-B2-O3 0°; O1-B2-O3-H13 179°; O1-B2-C4-Cl5 -178° | 0.00 |
| 2 | H12-O1-B2-O3 -180°; O1-B2-O3-H13 180°; O1-B2-C4-Cl5 -2° | 2.45 |
| 3 | H12-O1-B2-O3 -178°; O1-B2-O3-H13 178°; O1-B2-C4-Cl5 -169° | 3.42 |
| 4 | H12-O1-B2-O3 -4°; O1-B2-O3-H13 4°; O1-B2-C4-Cl5 -92° | 5.09 |

**C#Cc1cocc1C(=O)OC**

| conformer | shape | relative energy (kcal/mol) |
| --- | --- | --- |
| 1 | C6-C7-C8-O9 1°; C7-C8-O10-C11 180° | 0.00 |
| 2 | C6-C7-C8-O9 -180°; C7-C8-O10-C11 180° | 0.14 |